Computed reaction thermochemistry (gas phase, 298.15 K, machine-learned potential, ±0.03 eV)

| reaction | type | heat of reaction (eV) |
| --- | --- | --- |
| CSCC#CCCN + C → CC#CCSC + CCN | exchange of groups with methane | 0.161 |
| CSCC#CCCN + OO → CS(=O)CC#CCCN + O | oxidation of the sulfur atom with hydrogen peroxide | -2.354 |
| CN(CCO)C(=O)CF + C → CCO + CN(C)C(=O)CF | exchange of groups with methane | 0.270 |
| CN(CCO)C(=O)CF + O → CNCCO + O=C(O)CF | hydrolysis of the C(=O)-N bond | 0.305 |